Conformers, computed (gas phase, atoms numbered as in the SMILES, hydrogens last, machine-learned potential, ±0.1 kcal/mol):

CNc1ncc2c(n1)CCCCO2

{"conformer": "1", "shape": "C1-N2-C3-N4 13°", "relative_energy_kcal_per_mol": 0.00}
{"conformer": "2", "shape": "C1-N2-C3-N4 168°", "relative_energy_kcal_per_mol": 0.04}
{"conformer": "3", "shape": "C1-N2-C3-N4 13°", "relative_energy_kcal_per_mol": 0.08}
{"conformer": "4", "shape": "C1-N2-C3-N4 -170°", "relative_energy_kcal_per_mol": 0.12}
{"conformer": "5", "shape": "C1-N2-C3-N4 -14°", "relative_energy_kcal_per_mol": 2.04}

C=Cc1ccnc2nccc([Si](C)(C)C[Si](C)(C)C)c12

{"conformer": "1", "shape": "C1-C2-C3-C4 -40°; C10-C11-Si12-C13 4°; C11-Si12-C15-Si16 -42°; Si12-C15-Si16-C17 -158°", "relative_energy_kcal_per_mol": 0.00}
{"conformer": "2", "shape": "C1-C2-C3-C4 39°; C10-C11-Si12-C13 -5°; C11-Si12-C15-Si16 43°; Si12-C15-Si16-C17 156°", "relative_energy_kcal_per_mol": 0.00}
{"conformer": "3", "shape": "C1-C2-C3-C4 -37°; C10-C11-Si12-C13 11°; C11-Si12-C15-Si16 32°; Si12-C15-Si16-C17 -68°", "relative_energy_kcal_per_mol": 0.22}
{"conformer": "4", "shape": "C1-C2-C3-C4 -40°; C10-C11-Si12-C13 -111°; C11-Si12-C15-Si16 171°; Si12-C15-Si16-C17 168°", "relative_energy_kcal_per_mol": 0.80}
{"conformer": "5", "shape": "C1-C2-C3-C4 -40°; C10-C11-Si12-C13 -114°; C11-Si12-C15-Si16 -170°; Si12-C15-Si16-C17 -46°", "relative_energy_kcal_per_mol": 1.37}